## Enthalpies of isomers, computed (isolated molecules, 298.15 K)

### C9H10O6S (±3 kJ/mol)

isomer: ΔH relative to the lowest isomer listed (kJ/mol)
CS(=O)(=O)CC(=O)OC(=O)Cc1ccco1: 83
O=C(COS(=O)(=O)O)OCc1ccccc1: 1
CC(=O)OCc1cccc(OS(=O)(=O)O)c1: 0

### C12H14S (±1 kJ/mol)

S/C=C(/Cc1ccccc1)C1CC1: 2
S/C=C(\Cc1ccccc1)C1CC1: 0

### C10H18 (±0.8 kJ/mol)

CC(C)C1C[C@H]2CC[C@@H]2C1: 89
CC(C)[C@@H]1C[C@@H]2CC[C@@H]2C1: 10
CC(C)[C@H]1C[C@@H]2CC[C@@H]2C1: 0